# Conformers of C=C[C@@H](N/C=C\B(O)O)c1ccncc1 (computed, gas phase, atoms numbered as in the SMILES, hydrogens last, ±0.4 kJ/mol)

conformer  shape                                                                                                                       energy above the lowest (kJ/mol)
1          C1-C2-C3-N4 -121°; C2-C3-N4-C5 -164°; C3-N4-C5-C6 -156°; C5-C6-B7-O8 3°; C6-B7-O8-H23 179°; hydrogen bond N4-H···O8 2.04 Å  0.0
2          C1-C2-C3-N4 122°; C2-C3-N4-C5 -166°; C3-N4-C5-C6 -162°; C5-C6-B7-O8 -180°; C6-B7-O8-H23 1°; hydrogen bond N4-H···O9 2.04 Å  4.0
3          C1-C2-C3-N4 -12°; C2-C3-N4-C5 180°; C3-N4-C5-C6 154°; C5-C6-B7-O8 -179°; C6-B7-O8-H23 180°; hydrogen bond N4-H···O9 2.05 Å  18.8
4          C1-C2-C3-N4 120°; C2-C3-N4-C5 -61°; C3-N4-C5-C6 165°; C5-C6-B7-O8 180°; C6-B7-O8-H23 179°; hydrogen bond N4-H···O9 2.05 Å   22.7
5          C1-C2-C3-N4 9°; C2-C3-N4-C5 72°; C3-N4-C5-C6 159°; C5-C6-B7-O8 179°; C6-B7-O8-H23 180°; hydrogen bond N4-H···O9 2.06 Å      24.1